Bond dissociation enthalpies of CCCC=CCNC(C)=O (computed, isolated molecules, 298.15 K, ±2 kJ/mol):

| bond | radicals formed | bond dissociation enthalpy (kJ/mol) |
| --- | --- | --- |
| C-C | ethyl radical, [CH2]C + [CH2]C=CCNC(C)=O | 311.5 |
| C-H | CCCC=C[CH]NC(C)=O + hydrogen atom, [H] | 335.7 |
| C-N | [CH2]C=CCCC + CC([NH])=O | 337.9 |
| C-H | CC[CH]C=CCNC(C)=O + hydrogen atom, [H] | 357.7 |
| C-C | CCCC=CCN[C]=O + methyl radical, [CH3] | 367.7 |
| C-C | methyl radical, [CH3] + [CH2]CC=CCNC(C)=O | 375.8 |
| C-C | [CH]=CCCC + [CH2]NC(C)=O | 395.1 |
| C-N | CCCC=CC[NH] + acetyl radical, C[C]=O | 404.8 |
| C-H | [CH2]C(=O)NCC=CCCC + hydrogen atom, [H] | 412.3 |
| C-H | C[CH]CC=CCNC(C)=O + hydrogen atom, [H] | 414.4 |
| C-C | [CH2]CC + [CH]=CCNC(C)=O | 422.2 |
| C-H | [CH2]CCC=CCNC(C)=O + hydrogen atom, [H] | 424.8 |
| N-H | CCCC=CC[N]C(C)=O + hydrogen atom, [H] | 450.1 |
| C-H | CCC[C]=CCNC(C)=O + hydrogen atom, [H] | 452.0 |
| C-H | CCCC=[C]CNC(C)=O + hydrogen atom, [H] | 459.3 |